## Bond dissociation enthalpies of COc1cc(-c2ccccc2)[nH]n1 (calculated, gas phase, 298.15 K, ±0.6 kcal/mol)

| bond | radicals formed | bond dissociation enthalpy (kcal/mol) |
| --- | --- | --- |
| C-O | methyl radical ([CH3]) + [O]c1cc(-c2ccccc2)[nH]n1 | 65.0 |
| N-H | COC1=N[N]C(c2ccccc2)=C1 + hydrogen atom ([H]) | 94.4 |
| C-H | [CH2]Oc1cc(-c2ccccc2)[nH]n1 + hydrogen atom ([H]) | 98.6 |
| C-O | methoxy radical (C[O]) + [c]1cc(-c2ccccc2)[nH]n1 | 107.9 |
| C-H | COc1cc(-c2[c]cccc2)[nH]n1 + hydrogen atom ([H]) | 111.9 |
| C-H | COc1cc(-c2c[c]ccc2)[nH]n1 + hydrogen atom ([H]) | 112.8 |
| C-H | COc1cc(-c2cc[c]cc2)[nH]n1 + hydrogen atom ([H]) | 113.1 |
| C-H | COc1[c]c(-c2ccccc2)[nH]n1 + hydrogen atom ([H]) | 121.6 |
| C-C | COc1c[c][nH]n1 + phenyl radical ([c]1ccccc1) | 125.5 |